# Isomers, calculated (isolated molecules, 298.15 K, from a machine-learned potential, ±1.7 kJ/mol)

## C4H9NOSi

| isomer | relative enthalpy (kJ/mol) |
| --- | --- |
| CC(=O)CC(=N)[SiH3] | 23.2 |
| CC(=O)C(=N)C[SiH3] | 0.0 |

## C8H14O2S

| isomer | relative enthalpy (kJ/mol) |
| --- | --- |
| CO[C@H]1C[C@H](SC)CCC1=O | 42.9 |
| CS[C@H]1C[C@H](CO)CCC1=O | 0.0 |
| CS[C@H]1CC[C@@H](CCO)C1=O | 7.2 |
| COC[C@H]1CC[C@H](SC)C1=O | 47.8 |